## Geometry, calculated (isolated molecules, Å, at the energy minimum)

### CN(CO[C@@H]1[C@@H](Cc2ccnnc2)C[C@@]1(S)Cl)[C@H](NO)S(N)(=O)=O, C12H20ClN5O4S2

44
CN(CO[C@@H]1[C@@H](Cc2ccnnc2)C[C@@]1(S)Cl)[C@H](NO)S(N)(=O)=O C12H20ClN5O4S2
C -2.37 1.33 0.32
N -1.60 0.09 0.29
C -0.80 -0.21 1.45
O 0.61 -0.23 1.19
C 1.16 1.02 0.99
C 2.66 1.05 0.64
C 3.07 1.06 -0.82
C 2.56 -0.16 -1.51
C 3.27 -1.34 -1.64
C 2.62 -2.43 -2.23
N 1.37 -2.40 -2.67
N 0.68 -1.26 -2.55
C 1.25 -0.19 -2.01
C 2.77 2.35 1.46
C 1.49 1.94 2.20
S 1.89 1.05 3.71
Cl 0.31 3.27 2.48
C -2.09 -1.03 -0.44
N -2.72 -0.64 -1.69
O -1.80 0.02 -2.55
S -3.41 -2.02 0.38
N -4.58 -0.93 0.69
O -3.84 -2.98 -0.60
O -2.93 -2.45 1.66
H -3.21 1.30 1.02
H -1.70 2.14 0.60
H -2.76 1.52 -0.68
H -1.02 0.53 2.22
H -1.01 -1.20 1.84
H 0.58 1.61 0.27
H 3.15 0.23 1.17
H 2.66 1.95 -1.30
H 4.16 1.12 -0.90
H 4.28 -1.43 -1.29
H 3.12 -3.37 -2.36
H 0.61 0.68 -1.95
H 3.66 2.51 2.08
H 2.59 3.23 0.85
H 0.95 0.11 3.57
H -1.28 -1.76 -0.54
H -3.02 -1.48 -2.17
H -1.07 -0.61 -2.72
H -5.27 -0.87 -0.05
H -4.98 -1.09 1.60

Rotational constants (GHz): 0.233, 0.156, 0.112

### CN(CO[C@@H]1[C@@H](Cc2ccnnc2)C[C@]1(S)Cl)[C@@H](NO)S(N)(=O)=O, C12H20ClN5O4S2

44
CN(CO[C@@H]1[C@@H](Cc2ccnnc2)C[C@]1(S)Cl)[C@@H](NO)S(N)(=O)=O C12H20ClN5O4S2
C 2.78 -0.52 2.33
N 1.66 -0.71 1.42
C 2.08 -0.54 0.04
O 1.02 -0.82 -0.85
C 0.59 0.28 -1.59
C -0.46 -0.01 -2.68
C -1.94 0.17 -2.34
C -2.36 -0.77 -1.26
C -2.55 -2.12 -1.45
C -2.81 -2.91 -0.34
N -2.85 -2.45 0.91
N -2.69 -1.14 1.10
C -2.48 -0.33 0.06
C 0.23 1.06 -3.55
C 1.50 0.89 -2.70
S 2.56 2.30 -2.33
Cl 2.55 -0.37 -3.42
C 0.43 -0.08 1.76
N -0.04 -0.63 3.03
O -1.32 -0.12 3.36
S 0.43 1.77 1.89
N 0.36 2.20 3.46
O -0.79 2.20 1.27
O 1.68 2.24 1.37
H 2.43 -0.64 3.35
H 3.52 -1.29 2.13
H 3.25 0.46 2.22
H 2.46 0.47 -0.15
H 2.88 -1.26 -0.14
H 0.26 1.11 -0.95
H -0.27 -1.00 -3.08
H -2.11 1.20 -2.01
H -2.53 0.01 -3.24
H -2.48 -2.57 -2.44
H -2.96 -3.98 -0.43
H -2.35 0.71 0.32
H -0.20 2.05 -3.38
H 0.33 0.87 -4.62
H 1.74 2.84 -1.43
H -0.27 -0.24 0.94
H -0.13 -1.64 2.89
H -1.95 -0.45 2.68
H 1.24 2.01 3.93
H -0.43 1.76 3.91

Rotational constants (GHz): 0.242, 0.188, 0.135

### CN(CO[C@@H]1[C@@H](Cc2ccnnc2)C[C@]1(S)Cl)[C@H](NO)S(N)(=O)=O, C12H20ClN5O4S2

44
CN(CO[C@@H]1[C@@H](Cc2ccnnc2)C[C@]1(S)Cl)[C@H](NO)S(N)(=O)=O C12H20ClN5O4S2
C 2.44 -0.07 -2.55
N 1.86 0.34 -1.28
C 2.37 -0.28 -0.10
O 1.33 -0.66 0.82
C 0.42 -1.58 0.29
C -0.69 -2.04 1.24
C -2.08 -1.43 1.13
C -2.17 0.01 1.55
C -1.82 0.46 2.81
C -1.94 1.83 3.06
N -2.34 2.72 2.16
N -2.68 2.29 0.95
C -2.61 0.99 0.66
C -0.53 -3.47 0.66
C 0.85 -3.06 0.13
S 1.40 -3.68 -1.48
Cl 2.14 -3.50 1.28
C 1.50 1.73 -1.23
N 1.52 2.27 0.09
O 0.35 1.87 0.81
S -0.14 1.91 -2.09
N -0.77 3.24 -1.40
O 0.14 2.26 -3.46
O -0.93 0.74 -1.82
H 1.77 0.20 -3.36
H 2.56 -1.15 -2.55
H 3.41 0.39 -2.74
H 3.01 0.37 0.50
H 2.92 -1.17 -0.40
H 0.02 -1.21 -0.66
H -0.32 -2.00 2.27
H -2.77 -2.03 1.73
H -2.41 -1.51 0.09
H -1.46 -0.21 3.58
H -1.68 2.24 4.03
H -2.89 0.73 -0.35
H -0.55 -4.31 1.35
H -1.22 -3.64 -0.16
H 0.39 -3.13 -2.17
H 2.16 2.35 -1.85
H 1.40 3.27 0.02
H 0.60 1.00 1.15
H -1.15 3.86 -2.10
H -1.41 3.05 -0.62

Rotational constants (GHz): 0.266, 0.179, 0.132

### CN(COCCCO)c1cccc(CO)c1, C12H19NO3

35
CN(COCCCO)c1cccc(CO)c1 C12H19NO3
C -1.04 -0.81 -2.00
N -0.43 0.16 -1.11
C -0.38 1.53 -1.59
O -0.84 2.45 -0.64
C -2.26 2.41 -0.46
C -2.59 2.60 1.00
C -1.95 1.53 1.87
O -2.25 0.22 1.43
C 0.67 -0.28 -0.35
C 1.42 0.65 0.40
C 2.49 0.22 1.17
C 2.84 -1.13 1.22
C 2.10 -2.05 0.50
C 2.43 -3.52 0.55
O 2.43 -4.14 -0.72
C 1.03 -1.63 -0.29
H -0.34 -1.21 -2.74
H -1.45 -1.64 -1.43
H -1.87 -0.33 -2.52
H 0.65 1.83 -1.81
H -0.97 1.58 -2.51
H -2.64 1.44 -0.79
H -2.72 3.18 -1.08
H -3.67 2.57 1.11
H -2.25 3.59 1.33
H -0.87 1.68 1.91
H -2.33 1.61 2.89
H -1.69 0.05 0.66
H 1.15 1.69 0.39
H 3.05 0.95 1.74
H 3.67 -1.45 1.82
H 3.40 -3.65 1.06
H 1.68 -4.05 1.13
H 3.05 -3.67 -1.28
H 0.49 -2.37 -0.85

Rotational constants (GHz): 0.942, 0.290, 0.274